Bond dissociation enthalpy by substituent, calculated (isolated molecules, 298.15 K, ±2 kJ/mol)

substituent: molecule; product; bond dissociation enthalpy (kJ/mol)
- chloro: COC(CCl)(OC)C1CC1; C[O] + CO[C](CCl)C1CC1; 351
- cyanomethyl: COC(CCC#N)(OC)C1CC1; C[O] + CO[C](CCC#N)C1CC1; 368
- vinyl: C=CCC(OC)(OC)C1CC1; C=CC[C](OC)C1CC1 + C[O]; 370
- hydroxy: COC(CO)(OC)C1CC1; C[O] + CO[C](CO)C1CC1; 372
- H: COC(C)(OC)C1CC1; C[O] + CO[C](C)C1CC1; 373
- 4-fluorophenyl: COC(Cc1ccc(F)cc1)(OC)C1CC1; C[O] + CO[C](Cc1ccc(F)cc1)C1CC1; 373